Vibrations, computed (gas phase, harmonic)

COCCSSCC(N)=O, C5H11NO2S2:

Vibrational wavenumbers, cm⁻¹: 47, 52, 71, 101, 117, 158, 163, 176, 246, 271, 310, 422, 429, 466, 516, 536, 542, 606, 665, 685, 796, 809, 877, 914, 944, 981, 1062, 1115, 1133, 1183, 1192, 1226, 1234, 1247, 1282, 1340, 1382, 1405, 1456, 1462, 1480, 1503, 1507, 1520, 1656, 1775, 3002, 3011, 3052, 3076, 3077, 3104, 3117, 3142, 3143, 3528, 3688
Zero-point energy: 105.8 kcal/mol
Entropy at 298.15 K (vibrations below 60 cm^-1 counted as 60): 463.8 J/(mol K)
Rotational constants (GHz): 1.288, 0.760, 0.576

CC(=O)CC(=O)SCC=O, C6H8O3S:

Vibrational wavenumbers, cm⁻¹: 38, 42, 82, 84, 112, 164, 183, 214, 242, 342, 361, 456, 505, 521, 606, 650, 682, 714, 775, 797, 893, 937, 993, 1019, 1029, 1107, 1198, 1214, 1253, 1285, 1293, 1406, 1408, 1414, 1458, 1474, 1487, 1741, 1782, 1793, 2944, 3040, 3059, 3064, 3112, 3113, 3137, 3168
Zero-point energy: 83.5 kcal/mol
Entropy at 298.15 K (vibrations below 60 cm^-1 counted as 60): 446.7 J/(mol K)
Rotational constants (GHz): 1.850, 0.781, 0.700

COCc1ccc(-c2ccc(F)cc2)s1, C12H11FOS:

Vibrational wavenumbers, cm⁻¹: 30, 40, 58, 80, 99, 133, 188, 221, 253, 275, 348, 358, 398, 421, 438, 460, 516, 538, 590, 602, 642, 679, 688, 728, 764, 818, 828, 831, 853, 891, 945, 958, 975, 977, 1013, 1034, 1068, 1114, 1137, 1179, 1186, 1204, 1217, 1235, 1267, 1277, 1306, 1318, 1326, 1367, 1396, 1442, 1477, 1494, 1499, 1513, 1516, 1557, 1594, 1636, 1658, 2996, 3000, 3064, 3098, 3146, 3186, 3193, 3202, 3216, 3218, 3218
Zero-point energy: 126.1 kcal/mol
Entropy at 298.15 K (vibrations below 60 cm^-1 counted as 60): 491.4 J/(mol K)
Rotational constants (GHz): 1.743, 0.220, 0.211

C#CO[C@@H]1OCC[C@@H]1F, C6H7FO2:

Vibrational wavenumbers, cm⁻¹: 46, 90, 127, 153, 221, 378, 396, 445, 530, 536, 592, 626, 642, 746, 843, 918, 934, 944, 1015, 1084, 1109, 1139, 1158, 1174, 1235, 1247, 1306, 1332, 1363, 1379, 1396, 1427, 1504, 1539, 2230, 3081, 3086, 3095, 3129, 3130, 3156, 3482
Zero-point energy: 77.1 kcal/mol
Entropy at 298.15 K (vibrations below 60 cm^-1 counted as 60): 383.7 J/(mol K)
Rotational constants (GHz): 2.742, 1.323, 1.015